Conformers (computed, isolated molecules, atoms numbered as in the SMILES, hydrogens last, from a machine-learned potential, ±0.1 kcal/mol):

C=CN(C)CCF:

conformer	shape	relative energy (kcal/mol)
1	C1-C2-N3-C4 -6°; C2-N3-C5-C6 74°; N3-C5-C6-F7 69°	0.00
2	C1-C2-N3-C4 -159°; C2-N3-C5-C6 -74°; N3-C5-C6-F7 -71°	0.59
3	C1-C2-N3-C4 -7°; C2-N3-C5-C6 77°; N3-C5-C6-F7 180°	0.76
4	C1-C2-N3-C4 158°; C2-N3-C5-C6 76°; N3-C5-C6-F7 180°	1.69
5	C1-C2-N3-C4 -164°; C2-N3-C5-C6 104°; N3-C5-C6-F7 -69°	2.99

C=CN(C)CCO:

conformer	shape	relative energy (kcal/mol)
1	C1-C2-N3-C4 9°; C2-N3-C5-C6 142°; N3-C5-C6-O7 -58°; C5-C6-O7-H18 44°	0.00
2	C1-C2-N3-C4 10°; C2-N3-C5-C6 75°; N3-C5-C6-O7 56°; C5-C6-O7-H18 -45°	0.83
3	C1-C2-N3-C4 149°; C2-N3-C5-C6 -85°; N3-C5-C6-O7 -59°; C5-C6-O7-H18 54°	1.03
4	C1-C2-N3-C4 -6°; C2-N3-C5-C6 73°; N3-C5-C6-O7 69°; C5-C6-O7-H18 -176°	1.78
5	C1-C2-N3-C4 7°; C2-N3-C5-C6 -77°; N3-C5-C6-O7 -179°; C5-C6-O7-H18 -179°	2.22

C=CN(C)CN:

conformer	shape	relative energy (kcal/mol)
1	C1-C2-N3-C4 -7°; C2-N3-C5-N6 75°; N3-C5-N6-H15 63°	0.00
2	C1-C2-N3-C4 -7°; C2-N3-C5-N6 81°; N3-C5-N6-H15 170°	1.29
3	C1-C2-N3-C4 -152°; C2-N3-C5-N6 -75°; N3-C5-N6-H15 72°	2.21
4	C1-C2-N3-C4 -10°; C2-N3-C5-N6 -60°; N3-C5-N6-H15 168°	2.44
5	C1-C2-N3-C4 -150°; C2-N3-C5-N6 76°; N3-C5-N6-H15 63°	4.54

C=CN(C)CO:

conformer	shape	relative energy (kcal/mol)
1	C1-C2-N3-C4 151°; C2-N3-C5-O6 72°; N3-C5-O6-H15 -61°	0.00
2	C1-C2-N3-C4 -10°; C2-N3-C5-O6 77°; N3-C5-O6-H15 175°	0.98
3	C1-C2-N3-C4 -146°; C2-N3-C5-O6 -75°; N3-C5-O6-H15 -176°	2.71
4	C1-C2-N3-C4 -143°; C2-N3-C5-O6 164°; N3-C5-O6-H15 160°	4.41

C=CN(C)COC:

conformer	shape	relative energy (kcal/mol)
1	C1-C2-N3-C4 -6°; C2-N3-C5-O6 93°; N3-C5-O6-C7 -66°	0.00
2	C1-C2-N3-C4 -9°; C2-N3-C5-O6 78°; N3-C5-O6-C7 179°	1.16
3	C1-C2-N3-C4 9°; C2-N3-C5-O6 67°; N3-C5-O6-C7 66°	2.24
4	C1-C2-N3-C4 146°; C2-N3-C5-O6 75°; N3-C5-O6-C7 -179°	2.82
5	C1-C2-N3-C4 -160°; C2-N3-C5-O6 78°; N3-C5-O6-C7 64°	3.18

C=CN(C)COC(F)(F)F:

conformer	shape	relative energy (kcal/mol)
1	C1-C2-N3-C4 8°; C2-N3-C5-O6 -77°; N3-C5-O6-C7 -176°; C5-O6-C7-F8 -60°	0.00
2	C1-C2-N3-C4 -6°; C2-N3-C5-O6 94°; N3-C5-O6-C7 -68°; C5-O6-C7-F8 75°	0.25
3	C1-C2-N3-C4 8°; C2-N3-C5-O6 -77°; N3-C5-O6-C7 141°; C5-O6-C7-F8 -63°	0.32
4	C1-C2-N3-C4 -6°; C2-N3-C5-O6 92°; N3-C5-O6-C7 -89°; C5-O6-C7-F8 65°	0.43